Calculated positions (bohr) and forces (hartree/bohr, ±0.00018), a distorted molecule. Atoms in the order of the SMILES, hydrogens last

## C=C[C@@H](N/C=C/C(F)(F)F)c1ccco1

Energy above the relaxed shape: 0.0158 hartree

atom x y z Fx Fy Fz
C1 3.398 2.172 2.400 -0.0140 -0.0257 -0.0102
C2 1.447 2.760 0.933 -0.0031 -0.0093 0.0046
C3 -0.515 0.934 -0.057 0.0446 -0.0363 0.0237
N4 0.262 -1.785 0.443 -0.0637 0.0255 0.0409
C5 1.788 -3.048 -1.080 0.0253 -0.0346 -0.0306
C6 3.332 -2.059 -2.867 -0.0165 0.0112 0.0144
C7 4.958 -3.659 -4.418 0.0222 0.0132 0.0097
F8 7.433 -2.969 -4.165 -0.0030 0.0005 -0.0002
F9 4.490 -3.499 -6.857 -0.0068 0.0045 -0.0230
F10 4.862 -6.068 -3.828 -0.0037 -0.0229 0.0080
C11 -2.981 1.353 1.022 -0.0134 0.0309 0.0407
C12 -3.718 2.698 3.143 -0.0282 -0.0184 -0.0294
C13 -6.475 2.518 3.172 0.0220 -0.0023 -0.0030
C14 -7.092 1.097 1.141 -0.0058 -0.0062 -0.0067
O15 -4.980 0.383 -0.186 -0.0190 -0.0033 -0.0012
H16 4.745 3.522 2.961 0.0119 0.0144 0.0069
H17 3.682 0.199 2.902 0.0018 0.0049 0.0018
H18 1.146 4.657 0.377 -0.0025 0.0180 -0.0057
H19 -0.601 1.097 -2.032 -0.0026 0.0050 -0.0328
H20 -1.213 -2.741 1.394 0.0336 0.0114 -0.0201
H21 1.784 -5.133 -0.863 -0.0007 0.0171 0.0014
H22 3.445 -0.027 -3.168 0.0023 -0.0068 -0.0014
H23 -2.585 3.744 4.407 0.0114 0.0052 0.0085
H24 -7.765 3.317 4.514 -0.0006 0.0008 0.0013
H25 -8.883 0.412 0.402 0.0085 0.0032 0.0023